Calculated bond lengths and angles of C=C(C)CC(=S)CO (gas phase, atoms numbered as in the SMILES, hydrogens last):

bond: length (Å)
C1=C2: 1.333
C2-C3: 1.499
C2-C4: 1.515
C4-C5: 1.499
C5=S6: 1.621
C5-C7: 1.503
C7-O8: 1.395
C1-H9: 1.081
C1-H10: 1.081
C3-H11: 1.091
C3-H12: 1.087
C3-H13: 1.091
C4-H14: 1.096
C4-H15: 1.091
C7-H16: 1.095
C7-H17: 1.099
O8-H18: 0.969

angle: value (degrees)
C1-C2-C3: 122.4
C1-C2-C4: 123.7
C3-C2-C4: 113.9
C2-C4-C5: 114.2
C4-C5-S6: 123.4
C4-C5-C7: 114.8
S6-C5-C7: 121.8
C5-C7-O8: 115.3